## Bond dissociation enthalpies, computed (gas phase, 298.15 K, some bonds left out, machine-learned potential, ±0.02 eV)

### CC#CC=CCOO

bond	radicals formed	bond dissociation enthalpy (eV)
C-C	[CH3] + [C]#CC=CCOO	5.331
C-C	[C]#CC + [CH]=CCOO	6.011
C-O	[CH2]C=CC#CC + [O]O	2.210
O-O	CC#CC=CC[O] + [OH]	1.930
C-H	[CH2]C#CC=CCOO + [H]	3.813
C-H	CC#C[C]=CCOO + [H]	4.362
C-H	CC#CC=[C]COO + [H]	4.741
O-H	CC#CC=CCO[O] + [H]	3.722

### C#CCC=CC=CC=C

bond	radicals formed	bond dissociation enthalpy (eV)
C-C	[C]#C + [CH2]C=CC=CC=C	4.423
C-C	C#C[CH2] + [CH]=CC=CC=C	3.930
C-C	[CH]=CCC#C + [CH]=CC=C	5.166
C-C	[CH]=CC=CCC#C + [CH]=C	5.102
C-H	[C]#CCC=CC=CC=C + [H]	5.783
C-H	C#C[CH]C=CC=CC=C + [H]	3.142
C-H	C#CC[C]=CC=CC=C + [H]	4.785
C-H	C#CCC=[C]C=CC=C + [H]	4.240
C-H	C#CCC=C[C]=CC=C + [H]	4.502
C-H	C#CCC=CC=[C]C=C + [H]	4.502
C-H	C#CCC=CC=C[C]=C + [H]	4.220
C-H	[CH]=CC=CC=CCC#C + [H]	4.851